## Bonds broken and formed (computed, isolated molecules, 298.15 K, bond dissociation enthalpies in kcal/mol, ±0.4 kcal/mol)

CC(CCl)N=[N+]=[N-] + hydrogen, [H][H] -> [N-]=[N+]=NCCCl + methane, C: ΔH -9.2 kcal/mol
  broken: C-C in CC(CCl)N=[N+]=[N-] 81.4, H-H in hydrogen, [H][H] 104.1
  formed: C-H in [N-]=[N+]=NCCCl 90.0, C-H in methane, C 104.7